Computed isomers (isolated molecules, 298.15 K)

C10H10N2O2 (±1 kJ/mol)

| isomer | ΔH relative to the lowest isomer listed (kJ/mol) |
| --- | --- |
| Nc1ccc([C@H]2NC(=O)[C@@H]2C=O)cc1 | 0.0 |
| Nc1ccc([C@H]2NC(=O)[C@H]2C=O)cc1 | 8.7 |

C8H8BF3N4O5 (±1.3 kJ/mol)

| isomer | ΔH relative to the lowest isomer listed (kJ/mol) |
| --- | --- |
| O=C(O[C@](B(O)O)(C(=O)[C@H]1CN1)C(F)(F)F)c1ncn[nH]1 | 6.5 |
| O=C(O[C@](B(O)O)(C(=O)[C@@H]1CN1)C(F)(F)F)c1ncn[nH]1 | 0.0 |

C8H14N2O2S (±2 kJ/mol)

| isomer | ΔH relative to the lowest isomer listed (kJ/mol) |
| --- | --- |
| O=C(O)NN/C=C\[C@H]1CCCCS1 | 170.7 |
| CCS(=O)(=O)[C@H]1CCCCN1C#N | 201.4 |
| O=[N+]([O-])[C@H]1CS[C@@H]2CNCC[C@H]2C1 | 358.7 |
| C#CNS(=O)(=O)[C@H]1CCCNCC1 | 374.8 |
| C=C[C@]1(N(C)C[N+](=O)[O-])CCSC1 | 480.9 |
| NC[C@H]1CS[C@@H]2CCC[C@]12[N+](=O)[O-] | 354.0 |
| N[C@]12CC[C@@H]([N+](=O)[O-])CC[C@H]1SC2 | 399.5 |
| CC(=O)NCC(=O)N[C@H]1CCCS1 | 24.1 |
| O=C(O)[C@H]1CCN[C@H]2CSCN[C@@H]21 | 79.5 |
| CC(=O)N[C@H]1C[C@@H](C(N)=O)CCS1 | 0.0 |

C11H12ClNO2 (±1 kJ/mol)

| isomer | ΔH relative to the lowest isomer listed (kJ/mol) |
| --- | --- |
| O=[N+]([O-])c1ccc([C@H]2CC[C@H]2CCl)cc1 | 5.5 |
| O=[N+]([O-])c1ccc([C@H]2CC[C@@H]2CCl)cc1 | 0.0 |